Conformers (computed, gas phase, atoms numbered as in the SMILES, hydrogens last, machine-learned potential, ±0.1 kcal/mol)

C=C[C@@H](S/C=C\c1ccc([N+](=O)[O-])cc1)[S@](C)=O:

| conformer | shape | ΔE (kcal/mol) |
| --- | --- | --- |
| 1 | C1-C2-C3-S4 144°; C2-C3-S4-C5 -161°; C3-S4-C5-C6 161°; C5-C6-C7-C8 -154°; C9-C10-N11-O12 -179° | 0.00 |
| 2 | C1-C2-C3-S4 -7°; C2-C3-S4-C5 -165°; C3-S4-C5-C6 -170°; C5-C6-C7-C8 154°; C9-C10-N11-O12 0° | 0.43 |
| 3 | C1-C2-C3-S4 116°; C2-C3-S4-C5 55°; C3-S4-C5-C6 -157°; C5-C6-C7-C8 151°; C9-C10-N11-O12 0° | 0.46 |
| 4 | C1-C2-C3-S4 -116°; C2-C3-S4-C5 59°; C3-S4-C5-C6 160°; C5-C6-C7-C8 28°; C9-C10-N11-O12 179° | 1.39 |
| 5 | C1-C2-C3-S4 120°; C2-C3-S4-C5 -173°; C3-S4-C5-C6 -177°; C5-C6-C7-C8 -3°; C9-C10-N11-O12 -1° | 1.77 |

CP(C)c1cc([C@@H](CC=O)C2CCCC2)c(CN)c(Cl)c1N:

| conformer | shape | ΔE (kcal/mol) |
| --- | --- | --- |
| 1 | C1-P2-C4-C5 96°; C5-C6-C7-C8 -26°; C6-C7-C8-C9 -53°; C7-C8-C9-O10 134°; C6-C7-C11-C12 180° | 0.00 |
| 2 | C1-P2-C4-C5 38°; C5-C6-C7-C8 117°; C6-C7-C8-C9 -132°; C7-C8-C9-O10 5°; C6-C7-C11-C12 169° | 0.55 |
| 3 | C1-P2-C4-C5 -1°; C5-C6-C7-C8 -61°; C6-C7-C8-C9 -52°; C7-C8-C9-O10 134°; C6-C7-C11-C12 179° | 1.08 |
| 4 | C1-P2-C4-C5 101°; C5-C6-C7-C8 123°; C6-C7-C8-C9 -148°; C7-C8-C9-O10 -137°; C6-C7-C11-C12 55° | 1.42 |
| 5 | C1-P2-C4-C5 59°; C5-C6-C7-C8 128°; C6-C7-C8-C9 -139°; C7-C8-C9-O10 -131°; C6-C7-C11-C12 54° | 2.02 |

NC[C@@H]1[C@@H](S)[C@H]1S(=O)(=O)Nc1c[nH]c(F)c1:

| conformer | shape | ΔE (kcal/mol) |
| --- | --- | --- |
| 1 | H17-N1-C2-C3 64°; N1-C2-C3-C4 149°; C3-C4-S5-H23 30°; C4-C6-S7-O8 46°; C6-S7-N10-C11 -55° | 0.00 |
| 2 | H17-N1-C2-C3 54°; N1-C2-C3-C4 -85°; C3-C4-S5-H23 29°; C4-C6-S7-O8 179°; C6-S7-N10-C11 -56° | 0.40 |
| 3 | H17-N1-C2-C3 -180°; N1-C2-C3-C4 -79°; C3-C4-S5-H23 29°; C4-C6-S7-O8 180°; C6-S7-N10-C11 -57° | 1.16 |
| 4 | H17-N1-C2-C3 -61°; N1-C2-C3-C4 -83°; C3-C4-S5-H23 133°; C4-C6-S7-O8 -54°; C6-S7-N10-C11 69° | 1.37 |
| 5 | H17-N1-C2-C3 -62°; N1-C2-C3-C4 -78°; C3-C4-S5-H23 30°; C4-C6-S7-O8 180°; C6-S7-N10-C11 -55° | 1.54 |

NC[C@@H]1[C@H](S)[C@@H]1S(=O)(=O)Nc1c[nH]c(F)c1:

| conformer | shape | ΔE (kcal/mol) |
| --- | --- | --- |
| 1 | H17-N1-C2-C3 -63°; N1-C2-C3-C4 -73°; C3-C4-S5-H23 42°; C4-C6-S7-O8 -66°; C6-S7-N10-C11 52° | 0.00 |
| 2 | H17-N1-C2-C3 -78°; N1-C2-C3-C4 154°; C3-C4-S5-H23 54°; C4-C6-S7-O8 -63°; C6-S7-N10-C11 54° | 0.39 |
| 3 | H17-N1-C2-C3 -78°; N1-C2-C3-C4 155°; C3-C4-S5-H23 49°; C4-C6-S7-O8 164°; C6-S7-N10-C11 52° | 0.75 |
| 4 | H17-N1-C2-C3 -71°; N1-C2-C3-C4 151°; C3-C4-S5-H23 54°; C4-C6-S7-O8 165°; C6-S7-N10-C11 52° | 1.00 |
| 5 | H17-N1-C2-C3 -69°; N1-C2-C3-C4 151°; C3-C4-S5-H23 -165°; C4-C6-S7-O8 163°; C6-S7-N10-C11 51° | 1.22 |